Conformers (calculated, gas phase, atoms numbered as in the SMILES, hydrogens last, ±0.4 kJ/mol)

**CO[C@H]1CC[C@H](C(C)=O)[C@@]1(CO)C(F)F**

conformer: shape, relative energy (kJ/mol)
1: C1-O2-C3-C4 83°; C5-C6-C7-C8 131°; C6-C10-C11-O12 -158°; C10-C11-O12-H30 -65°; C6-C10-C13-F14 178°, 0.0
2: C1-O2-C3-C4 71°; C5-C6-C7-C8 110°; C6-C10-C11-O12 41°; C10-C11-O12-H30 65°; C6-C10-C13-F14 47°, 0.2
3: C1-O2-C3-C4 80°; C5-C6-C7-C8 135°; C6-C10-C11-O12 -56°; C10-C11-O12-H30 80°; C6-C10-C13-F14 -83°; hydrogen bond O12-H···O9 2.01 Å, 4.8
4: C1-O2-C3-C4 74°; C5-C6-C7-C8 139°; C6-C10-C11-O12 -175°; C10-C11-O12-H30 179°; C6-C10-C13-F14 -65°, 5.5

**C=C(C)/C=C/[C@H](O)COC**

1: C1-C2-C4-C5 -180°; C4-C5-C6-O7 -129°; C5-C6-O7-H19 -165°; C5-C6-C8-O9 175°; C6-C8-O9-C10 -174°; hydrogen bond O7-H···O9 2.19 Å, 0.0
2: C1-C2-C4-C5 180°; C4-C5-C6-O7 -5°; C5-C6-O7-H19 -76°; C5-C6-C8-O9 68°; C6-C8-O9-C10 177°; hydrogen bond O7-H···O9 2.25 Å, 3.9
3: C1-C2-C4-C5 180°; C4-C5-C6-O7 127°; C5-C6-O7-H19 -74°; C5-C6-C8-O9 67°; C6-C8-O9-C10 174°, 6.8
4: C1-C2-C4-C5 179°; C4-C5-C6-O7 -121°; C5-C6-O7-H19 48°; C5-C6-C8-O9 -69°; C6-C8-O9-C10 180°, 7.8
5: C1-C2-C4-C5 -39°; C4-C5-C6-O7 3°; C5-C6-O7-H19 -168°; C5-C6-C8-O9 180°; C6-C8-O9-C10 -175°; hydrogen bond O7-H···O9 2.23 Å, 11.3

**C=C(C)/C=C\[C@H](O)COC**

1: C1-C2-C4-C5 -176°; C4-C5-C6-O7 -150°; C5-C6-O7-H19 -166°; C5-C6-C8-O9 175°; C6-C8-O9-C10 -173°; hydrogen bond O7-H···O9 2.23 Å, 0.0
2: C1-C2-C4-C5 -47°; C4-C5-C6-O7 -134°; C5-C6-O7-H19 -156°; C5-C6-C8-O9 170°; C6-C8-O9-C10 79°; hydrogen bond O7-H···O9 2.19 Å, 2.8
3: C1-C2-C4-C5 -176°; C4-C5-C6-O7 -149°; C5-C6-O7-H19 -156°; C5-C6-C8-O9 170°; C6-C8-O9-C10 79°; hydrogen bond O7-H···O9 2.20 Å, 3.8
4: C1-C2-C4-C5 -48°; C4-C5-C6-O7 -128°; C5-C6-O7-H19 -78°; C5-C6-C8-O9 65°; C6-C8-O9-C10 175°; hydrogen bond O7-H···O9 2.22 Å, 4.1
5: C1-C2-C4-C5 -179°; C4-C5-C6-O7 -139°; C5-C6-O7-H19 -77°; C5-C6-C8-O9 64°; C6-C8-O9-C10 177°; hydrogen bond O7-H···O9 2.24 Å, 6.3

**CCO[C@]12CCC[C@@]1(F)N[C@H](C(C)(C)C)CCN2**

1: C1-C2-O3-C4 -180°; C2-O3-C4-C5 -64°; N10-C11-C12-C13 -57°, 0.0
2: C1-C2-O3-C4 175°; C2-O3-C4-C5 -66°; N10-C11-C12-C13 -178°, 0.2
3: C1-C2-O3-C4 -176°; C2-O3-C4-C5 -59°; N10-C11-C12-C13 53°, 8.3
4: C1-C2-O3-C4 -161°; C2-O3-C4-C5 59°; N10-C11-C12-C13 175°, 10.2
5: C1-C2-O3-C4 -176°; C2-O3-C4-C5 -64°; N10-C11-C12-C13 -53°, 11.1